Calculated enthalpies of isomers (isolated molecules, 298.15 K)

C7H12N2O (±0.2 kcal/mol)

isomer: ΔH relative to the lowest isomer listed (kcal/mol)
NC(=O)C/C=N/CC1CC1: 0.0
NC(=O)C/C=N\CC1CC1: 5.5

C6H7F3O4 (±0.6 kcal/mol)

COC(=O)CCC(=O)OC(F)(F)F: 0.0
COCC(=O)CC(=O)OC(F)(F)F: 24.2
O=C(OC[C@H]1CO1)OCC(F)(F)F: 40.4

C9H18N2 (±0.2 kcal/mol)

C1CC[C@H]2CCNC[C@@H]2NC1: 0.0
C1CC[C@H]2CCNC[C@H]2NC1: 1.9

C6H11NO2 (±0.4 kcal/mol)

NC(=O)CCCCC=O: 0.0
NC(=O)CCC[C@H]1CO1: 21.3
C=CCCCC[N+](=O)[O-]: 82.1
O=[N+]([O-])CCCC1CC1: 88.0

C13H9N5O (±0.8 kcal/mol)

N#Cc1ccc(/N=C/c2cnccn2)cc1C(N)=O: 0.0
O=C(Nc1cccnc1)c1nnc2ccccc2n1: 8.6
O=C(Nc1ccnnc1)c1cccc2ccnnc12: 24.7
C=Cc1nncnc1Oc1ccc2ncncc2c1: 34.2
Oc1cc(/N=N/c2cccc3ccnnc23)ccn1: 41.6

C5H7FO2 (±0.18 kcal/mol)

C[C@H]1C[C@H](F)OC1=O: 0.0
C[C@H]1C[C@@H](F)OC1=O: 0.8